# Computed isomers (isolated molecules, 298.15 K)

## C13H13NO (±1 kJ/mol)

| isomer | enthalpy above the lowest of these (kJ/mol) |
| --- | --- |
| C#CCCC(=O)/C=C/c1ccc(N)cc1 | 0.0 |
| C#CCCC(=O)/C=C\c1ccc(N)cc1 | 20.2 |

## C9H15B2N3O7S2 (±1.4 kJ/mol)

| isomer | enthalpy above the lowest of these (kJ/mol) |
| --- | --- |
| O=S(=O)([C@@H]1CCSCO1)[C@@]1(B(O)O)Nc2nc[nH]c2[C@H]1B(O)O | 0.0 |
| O=S(=O)([C@@H]1CCSCO1)[C@]1(B(O)O)Nc2nc[nH]c2[C@H]1B(O)O | 4.8 |
| O=S(=O)([C@@H]1CCSCO1)[C@]1(B(O)O)Nc2nc[nH]c2[C@@H]1B(O)O | 12.8 |

## C13H17NO (±1 kJ/mol)

| isomer | enthalpy above the lowest of these (kJ/mol) |
| --- | --- |
| CC(=O)CN(C)/C=C/c1ccc(C)cc1 | 0.0 |
| CC(=O)CN(C)/C=C\c1ccc(C)cc1 | 12.4 |

## C6H8O (±0.7 kJ/mol)

| isomer | enthalpy above the lowest of these (kJ/mol) |
| --- | --- |
| C=C/C=C/[C@@H]1CO1 | 0.0 |
| C=C/C=C\[C@@H]1CO1 | 6.7 |

## C5H9NO4S (±2 kJ/mol)

| isomer | enthalpy above the lowest of these (kJ/mol) |
| --- | --- |
| CS(=O)(=O)[C@@H]1COC(=O)[C@H]1N | 0.0 |
| CS(=O)(=O)[C@@H]1C(=O)OC[C@H]1N | 0.9 |
| CC(=O)O[C@@H]1C[N@@]1S(C)(=O)=O | 80.3 |
| COC(=O)[C@@H]1C[N@]1S(C)(=O)=O | 107.9 |
| COC(=O)N1C[C@@H]1S(C)(=O)=O | 112.9 |

## C10H14N4O4S (±1.2 kJ/mol)

| isomer | enthalpy above the lowest of these (kJ/mol) |
| --- | --- |
| CC(=O)[C@@H](C)[C@@H]1COc2nnc(S(N)(=O)=O)nc2C1 | 0.0 |
| CC(=O)[C@@H](C)[C@H]1COc2nnc(S(N)(=O)=O)nc2C1 | 3.2 |